Geometry and vibrations of COC(F)(F)[C@@H]1N[C@@H](S(N)(=O)=O)CC[C@@H]1O, C7H14F2N2O4S, computed (isolated molecules, Å, at the energy minimum)

Vibrational wavenumbers, cm⁻¹: 20, 53, 62, 88, 108, 136, 160, 175, 201, 223, 229, 248, 265, 299, 312, 337, 349, 364, 396, 436, 466, 503, 515, 524, 537, 561, 571, 609, 652, 738, 780, 814, 816, 852, 906, 944, 996, 1018, 1037, 1072, 1086, 1090, 1099, 1117, 1136, 1153, 1174, 1188, 1198, 1216, 1231, 1250, 1286, 1306, 1319, 1336, 1355, 1372, 1390, 1398, 1403, 1422, 1436, 1486, 1496, 1504, 1507, 1514, 1522, 1588, 2999, 3060, 3062, 3067, 3069, 3078, 3113, 3124, 3155, 3181, 3535, 3550, 3668, 3828
Zero-point energy: 625 kJ/mol
Entropy at 298.15 K (vibrations below 60 cm^-1 counted as 60): 537.2 J/(mol K)
Rotational constants (GHz): 0.813, 0.325, 0.285

30
COC(F)(F)[C@@H]1N[C@@H](S(N)(=O)=O)CC[C@@H]1O C7H14F2N2O4S
C 2.9367 0.1717 -1.8558
O 1.5806 0.1238 -1.3851
C 0.9812 1.3263 -1.2355
F 1.7326 2.1359 -0.4329
F 0.9381 1.9825 -2.4303
C -0.4254 1.2181 -0.6385
N -0.4119 0.9185 0.7855
C -0.0847 -0.4528 1.1319
S -0.0846 -0.5636 2.9148
N -1.6497 -0.3385 3.3389
O 0.2514 -1.9077 3.2624
O 0.6878 0.5470 3.3822
C -1.0708 -1.4174 0.5000
C -1.0890 -1.2174 -1.0119
C -1.3692 0.2383 -1.3546
O -1.4318 0.4619 -2.7474
H 3.5701 0.6787 -1.1335
H 2.9873 0.6739 -2.8183
H 3.2426 -0.8626 -1.9588
H -0.8375 2.2209 -0.7600
H 0.2072 1.5529 1.2743
H 0.9445 -0.7446 0.8845
H -1.8248 0.5844 3.7052
H -1.9757 -1.0837 3.9356
H -2.0593 -1.2104 0.9121
H -0.7983 -2.4395 0.7569
H -1.8720 -1.8262 -1.4627
H -0.1374 -1.5223 -1.4462
H -2.3644 0.4857 -0.9826
H -0.5734 0.2659 -3.1303